# Calculated conformers (gas phase, atoms numbered as in the SMILES, hydrogens last, machine-learned potential, ±0.4 kJ/mol)

## C[C@@H]1CCC[C@H]2CC[C@@H](Cl)C[C@@H]2C1

conformer: shape | relative energy (kJ/mol)
1: C5 on C6 equatorial; Cl10 on C9 axial; C13 on C12 equatorial | 0.0
2: differs in other angles | 20.5
3: differs in other angles | 21.7
4: differs in other angles | 25.5

## C[C@@H]1CCC[C@@H]2CC[C@@H](S(=O)(=O)Nc3nnco3)C[C@@H]2C1

1: C8-C9-S10-O11 -49°; C9-S10-N13-C14 111°; S10-N13-C14-N15 128°; C5 on C6 equatorial; S10 on C9 equatorial; C21 on C20 axial | 0.0
2: C8-C9-S10-O11 75°; C9-S10-N13-C14 76°; S10-N13-C14-N15 -47°; C5 on C6 equatorial; S10 on C9 equatorial; C21 on C20 axial | 3.6
3: C8-C9-S10-O11 -173°; C9-S10-N13-C14 105°; S10-N13-C14-N15 -72°; C5 on C6 equatorial; S10 on C9 equatorial; C21 on C20 axial | 3.6
4: C8-C9-S10-O11 75°; C9-S10-N13-C14 91°; S10-N13-C14-N15 135°; C5 on C6 equatorial; S10 on C9 equatorial; C21 on C20 axial | 4.8
5: C8-C9-S10-O11 -177°; C9-S10-N13-C14 -92°; S10-N13-C14-N15 -134°; C5 on C6 equatorial; S10 on C9 equatorial; C21 on C20 axial | 4.9

## C[C@@H]1CCC[C@@H]2CC[C@H](S(=O)(=O)Nc3nnco3)C[C@@H]2C1

1: C8-C9-S10-O11 59°; C9-S10-N13-C14 -79°; S10-N13-C14-N15 48°; C5 on C6 axial; S10 on C9 equatorial; C21 on C20 equatorial | 0.0
2: C8-C9-S10-O11 176°; C9-S10-N13-C14 78°; S10-N13-C14-N15 -46°; C5 on C6 axial; S10 on C9 equatorial; C21 on C20 equatorial | 0.1
3: C8-C9-S10-O11 -52°; C9-S10-N13-C14 77°; S10-N13-C14-N15 -46° | 0.4
4: C8-C9-S10-O11 -75°; C9-S10-N13-C14 -93°; S10-N13-C14-N15 -135°; C5 on C6 axial; S10 on C9 equatorial; C21 on C20 equatorial | 0.7
5: C8-C9-S10-O11 -50°; C9-S10-N13-C14 94°; S10-N13-C14-N15 134°; C5 on C6 axial; S10 on C9 equatorial; C21 on C20 equatorial | 0.8